Isomers (calculated, gas phase, 298.15 K)

C7H13NO4S (±1 kJ/mol)

{"isomer": "CS(=O)(=O)[C@@H]1CCC[C@@H]([N+](=O)[O-])C1", "relative_enthalpy_kj_per_mol": 0}
{"isomer": "CS(=O)(=O)[C@@H]1CCC[C@H]([N+](=O)[O-])C1", "relative_enthalpy_kj_per_mol": 5}

C8H10BNO3 (±1 kJ/mol)

{"isomer": "O/N=C(\\Cc1ccccc1)B(O)O", "relative_enthalpy_kj_per_mol": 0}
{"isomer": "O/N=C(/Cc1ccccc1)B(O)O", "relative_enthalpy_kj_per_mol": 4}

C2H3ClFNO (±1.2 kJ/mol)

{"isomer": "NC(=O)[C@@H](F)Cl", "relative_enthalpy_kj_per_mol": 0}
{"isomer": "O/N=C(\\F)CCl", "relative_enthalpy_kj_per_mol": 201}

C7H10N4O5S (±1.1 kJ/mol)

{"isomer": "CO[C@@H](O)S(=O)(=O)c1ncc(/C=N/O)nc1N", "relative_enthalpy_kj_per_mol": 0}
{"isomer": "CO[C@@H](O)S(=O)(=O)c1ncc(/C=N\\O)nc1N", "relative_enthalpy_kj_per_mol": 11}

C15H19N3S (±3 kJ/mol)

{"isomer": "N#C[C@@]12CCCC[C@H]1[C@H](CSc1ccncn1)CC2", "relative_enthalpy_kj_per_mol": 0}
{"isomer": "CC(C)c1cccc(/N=C/c2csnn2)c1C(C)C", "relative_enthalpy_kj_per_mol": 126}
{"isomer": "C(#C[C@@]12CCCCC[C@H]1CSCC2)c1cncnn1", "relative_enthalpy_kj_per_mol": 279}

C16H14ClN3O4 (±4 kJ/mol)

{"isomer": "COC(=O)c1ccccc1NC(=O)Nc1c(Cl)cncc1C(C)=O", "relative_enthalpy_kj_per_mol": 0}
{"isomer": "C#Cc1coc(C(=O)O[C@@H](Oc2cncnc2)N(C)C2(Cl)CC2)c1", "relative_enthalpy_kj_per_mol": 463}